Proton affinities (calculated, isolated molecules, 298.15 K, ±0.6 kcal/mol):

C=CCOc1cccc(C(C)(C)C)c1:

ion formed: atom, proton affinity (kcal/mol)
C=CC[OH+]c1cccc(C(C)(C)C)c1: O, 196.0

NCc1noc(C=Nc2cncc3ccccc23)n1:

NCc1noc(C=Nc2c[nH+]cc3ccccc23)n1: N, 227.6
NCc1noc(C=Nc2cncc3ccccc23)[nH+]1: N, 216.2
[NH3+]Cc1noc(C=Nc2cncc3ccccc23)n1: N, 214.0
NCc1noc(C=[NH+]c2cncc3ccccc23)n1: N, 213.6
NCc1nc(C=Nc2cncc3ccccc23)o[nH+]1: N, 209.1

CP(C)CNC(=O)C[Si](C)(C)C:

C[PH+](C)CNC(=O)C[Si](C)(C)C: P, 234.3
CP(C)CNC(=[OH+])C[Si](C)(C)C: O, 224.7